Calculated bond dissociation enthalpy by substituent (gas phase, 298.15 K, ±0.02 eV)

substituent: molecule; product; bond dissociation enthalpy (eV)
carboxymethyl: C=CCC(C#N)CCC(=O)O; C=CC[CH]C#N + [CH2]CC(=O)O; 3.611
silyl: C=CCC(C#N)C[SiH3]; C=CC[CH]C#N + [CH2][SiH3]; 3.420
methyl: C=CCC(C#N)CC; C=CC[CH]C#N + [CH2]C; 3.566
trimethylsilyl: C=CCC(C#N)C[Si](C)(C)C; C=CC[CH]C#N + [CH2][Si](C)(C)C; 3.469
H: C=CCC(C)C#N; C=CC[CH]C#N + [CH3]; 3.588
bromo: C=CCC(C#N)CBr; C=CC[CH]C#N + [CH2]Br; 3.531

H: cyclopropylbenzene, c1ccc(C2CC2)cc1; [c]1ccccc1C1CC1 + [H]; 4.857
tert-butyl: CC(C)(C)c1cccc(C2CC2)c1; CC(C)(C)c1[c]c(C2CC2)ccc1 + [H]; 4.797
methyl: Cc1cccc(C2CC2)c1; Cc1[c]c(C2CC2)ccc1 + [H]; 4.853
cyclopropyl: c1cc(C2CC2)cc(C2CC2)c1; [c]1c(C2CC2)cccc1C1CC1 + [H]; 4.833
carbamoyl: NC(=O)c1cccc(C2CC2)c1; NC(=O)c1[c]c(C2CC2)ccc1 + [H]; 4.800
hydroxymethyl: OCc1cccc(C2CC2)c1; OCc1[c]c(C2CC2)ccc1 + [H]; 4.891
phenyl: c1ccc(-c2cccc(C3CC3)c2)cc1; [c]1c(-c2ccccc2)cccc1C1CC1 + [H]; 4.854
isopropyl: CC(C)c1cccc(C2CC2)c1; CC(C)c1[c]c(C2CC2)ccc1 + [H]; 4.851
cyclobutyl: c1cc(C2CCC2)cc(C2CC2)c1; [c]1c(C2CCC2)cccc1C1CC1 + [H]; 4.828
carboxy: O=C(O)c1cccc(C2CC2)c1; O=C(O)c1[c]c(C2CC2)ccc1 + [H]; 4.913
acetyl: CC(=O)c1cccc(C2CC2)c1; CC(=O)c1[c]c(C2CC2)ccc1 + [H]; 4.867
bromo: Brc1cccc(C2CC2)c1; Brc1[c]c(C2CC2)ccc1 + [H]; 4.916

ethyl: CCC(=S)CC(N)=O; CC[C]=S + [CH2]C(N)=O; 3.491
H: NC(=O)CC=S; [CH2]C(N)=O + [CH]=S; 3.504
carboxy: NC(=O)CC(=S)C(=O)O; [CH2]C(N)=O + O=C(O)[C]=S; 3.546
phenoxy: NC(=O)CC(=S)Oc1ccccc1; [CH2]C(N)=O + S=[C]Oc1ccccc1; 3.690
chloro: NC(=O)CC(=S)Cl; [CH2]C(N)=O + S=[C]Cl; 3.464
methoxy: COC(=S)CC(N)=O; CO[C]=S + [CH2]C(N)=O; 3.728
phenyl: NC(=O)CC(=S)c1ccccc1; [CH2]C(N)=O + S=[C]c1ccccc1; 3.490